**Bond strengths, computed (gas phase, 298.15 K, from a machine-learned potential, ±2 kJ/mol)**

SCCCBr

bond	radicals formed	bond dissociation enthalpy (kJ/mol)
C-Br	[CH2]CCS + [Br]	300.6
C-S	[SH] + [CH2]CCBr	316.2
C-C	[CH2]S + [CH2]CBr	343.0
S-H	[S]CCCBr + [H]	364.6
C-C	[CH2]CS + [CH2]Br	375.1
C-H	S[CH]CCBr + [H]	396.5
C-H	SC[CH]CBr + [H]	401.3
C-H	SCC[CH]Br + [H]	414.5

FC(F)C1=NOCC1

bond	radicals formed	bond dissociation enthalpy (kJ/mol)
C-H	FC(F)C1=NOC[CH]1 + [H]	355.2
C-H	F[C](F)C1=NOCC1 + [H]	390.6
C-H	FC(F)C1=NO[CH]C1 + [H]	393.3
C-F	[F] + F[CH]C1=NOCC1	441.9
C-C	F[CH]F + [C]1=NOCC1	448.2

CS(=O)(=O)c1cc(Cl)n[nH]1

bond	radicals formed	bond dissociation enthalpy (kJ/mol)
C-S	[CH3] + O=[S](=O)c1cc(Cl)n[nH]1	308.5
C-S	C[S](=O)=O + Clc1c[c][nH]n1	360.9
C-Cl	CS(=O)(=O)c1c[c]n[nH]1 + [Cl]	416.2
C-H	[CH2]S(=O)(=O)c1cc(Cl)n[nH]1 + [H]	436.3
N-H	CS(=O)(=O)C1=CC(Cl)=N[N]1 + [H]	446.9
C-H	CS(=O)(=O)c1[c]c(Cl)n[nH]1 + [H]	514.8

C=CCC=CC(=O)C[N+](=O)[O-]

bond	radicals formed	bond dissociation enthalpy (kJ/mol)
C-N	[CH2]C(=O)C=CCC=C + O=[N+][O-]	217.6
C-H	C=C[CH]C=CC(=O)C[N+](=O)[O-] + [H]	307.3
C-C	C=CCC=C[C]=O + [CH2][N+](=O)[O-]	333.1
C-C	[CH]=C + [CH2]C=CC(=O)C[N+](=O)[O-]	344.9
C-C	[CH2]C=C + [CH]=CC(=O)C[N+](=O)[O-]	365.1
C-H	C=CCC=CC(=O)[CH][N+](=O)[O-] + [H]	407.5
C-C	[CH]=CCC=C + O=[C]C[N+](=O)[O-]	413.4
C-H	C=CC[C]=CC(=O)C[N+](=O)[O-] + [H]	450.2
C-H	C=CCC=[C]C(=O)C[N+](=O)[O-] + [H]	451.3
C-H	C=[C]CC=CC(=O)C[N+](=O)[O-] + [H]	453.1
C-H	[CH]=CCC=CC(=O)C[N+](=O)[O-] + [H]	466.6

O=C(c1cccnn1)c1csc(OC(F)(F)F)c1S

bond	radicals formed	bond dissociation enthalpy (kJ/mol)
C-O	[O]c1scc(C(=O)c2cccnn2)c1S + F[C](F)F	248.4
S-H	O=C(c1cccnn1)c1csc(OC(F)(F)F)c1[S] + [H]	348.7
C-S	O=C(c1[c]c(OC(F)(F)F)sc1)c1cccnn1 + [SH]	386.7
C-C	O=[C]c1csc(OC(F)(F)F)c1S + [c]1cccnn1	397.2
C-C	O=[C]c1cccnn1 + FC(F)(F)Oc1sc[c]c1S	442.9
C-H	O=C(c1cc[c]nn1)c1csc(OC(F)(F)F)c1S + [H]	458.3
C-O	O=C(c1cccnn1)c1cs[c]c1S + [O]C(F)(F)F	465.0
C-H	O=C(c1c[c]cnn1)c1csc(OC(F)(F)F)c1S + [H]	467.9
C-H	O=C(c1[c]ccnn1)c1csc(OC(F)(F)F)c1S + [H]	477.1
C-H	O=C(c1cccnn1)c1[c]sc(OC(F)(F)F)c1S + [H]	480.5
C-F	O=C(c1cccnn1)c1csc(O[C](F)F)c1S + [F]	538.6

COC(O)(F)CSC

bond	radicals formed	bond dissociation enthalpy (kJ/mol)
C-S	COC(O)(F)C[S] + [CH3]	312.8
C-S	[CH2]C(O)(F)OC + C[S]	323.7
C-C	CO[C](O)F + [CH2]SC	368.7
C-O	[CH3] + CSCC([O])(O)F	373.7
C-H	[CH2]SCC(O)(F)OC + [H]	399.9
C-H	COC(O)(F)[CH]SC + [H]	402.6
C-O	C[O] + CSC[C](O)F	410.5
C-H	[CH2]OC(O)(F)CSC + [H]	416.2
C-O	CO[C](F)CSC + [OH]	451.9
O-H	COC([O])(F)CSC + [H]	476.3
C-F	CO[C](O)CSC + [F]	511.3